Enthalpies of isomers, computed (isolated molecules, 298.15 K):

**C16H19NO5 (±0.014 eV)**

| isomer | relative enthalpy (eV) |
| --- | --- |
| COC(=O)[C@@H]1O[C@@H]2CCC[C@]2(O)[C@@H]1NC(=O)c1ccccc1 | 0.000 |
| COC(=O)[C@@H]1O[C@@H]2CCC[C@]2(O)[C@H]1NC(=O)c1ccccc1 | 0.089 |
| COC(=O)[C@@H]1O[C@@H]2CCC[C@@]2(O)[C@@H]1NC(=O)c1ccccc1 | 0.393 |
| COC(=O)[C@@H]1O[C@@H]2CCC[C@@]2(O)[C@H]1NC(=O)c1ccccc1 | 0.573 |

**C11H19N (±0.02 eV)**

| isomer | relative enthalpy (eV) |
| --- | --- |
| CC(C)(C)/C=C/C=C/C=C/CN | 0.000 |
| CC(C)(C)/N=C/C=C/C1CCC1 | 0.261 |
| CC(C)/C=C/C=C/C=C/N(C)C | 0.308 |

**C7H9NO4 (±0.01 eV)**

| isomer | relative enthalpy (eV) |
| --- | --- |
| COC(=O)[C@@H]1NC(=O)[C@@H]1[C@@H]1CO1 | 0.000 |
| COC(=O)[C@@H]1NC(=O)[C@H]1[C@H]1CO1 | 0.013 |
| COC(=O)[C@@H]1NC(=O)[C@@H]1[C@H]1CO1 | 0.056 |
| COC(=O)[C@@H]1NC(=O)[C@H]1[C@@H]1CO1 | 0.065 |

**C11H12O3 (±0.01 eV)**

| isomer | relative enthalpy (eV) |
| --- | --- |
| O=C1[C@@H](c2ccco2)CC[C@@H]1[C@@H]1CO1 | 0.000 |
| O=C1[C@@H](c2ccco2)CC[C@@H]1[C@H]1CO1 | 0.007 |
| O=C1[C@H]([C@H]2CO2)CC[C@@H]1c1ccco1 | 0.018 |
| O=C1[C@H]([C@@H]2CO2)CC[C@@H]1c1ccco1 | 0.027 |